Proton affinities (computed, isolated molecules, 298.15 K, machine-learned potential, ±2 kJ/mol)

CC(=O)Oc1ccc(CO)cc1:

| ion formed | atom | proton affinity (kJ/mol) |
| --- | --- | --- |
| CC(=[OH+])Oc1ccc(CO)cc1 | O | 846.5 |
| CC(=O)Oc1ccc(C[OH2+])cc1 | O | 805.9 |
| CC(=O)[OH+]c1ccc(CO)cc1 | O | 767.3 |

CC(=O)Oc1ccc(Cc2ccccc2)cc1:

| ion formed | atom | proton affinity (kJ/mol) |
| --- | --- | --- |
| CC(=[OH+])Oc1ccc(Cc2ccccc2)cc1 | O | 850.1 |
| CC(=O)[OH+]c1ccc(Cc2ccccc2)cc1 | O | 770.9 |

CC(=O)Oc1ccc(S(C)(=O)=O)cc1:

| ion formed | atom | proton affinity (kJ/mol) |
| --- | --- | --- |
| CC(=O)Oc1ccc(S(C)(=O)=[OH+])cc1 | O | 832.7 |
| CC(=[OH+])Oc1ccc(S(C)(=O)=O)cc1 | O | 808.5 |